Conformers (computed, gas phase, atoms numbered as in the SMILES, hydrogens last, from a machine-learned potential, ±0.004 eV):

O=N[C@H](COC(F)(F)F)c1ccc(F)cc1

conformer	shape	energy above the lowest (eV)
1	O1-N2-C3-C4 -130°; N2-C3-C4-O5 66°; C3-C4-O5-C6 -175°; C4-O5-C6-F7 -59°; N2-C3-C10-C11 -123°	0.000
2	O1-N2-C3-C4 -121°; N2-C3-C4-O5 63°; C3-C4-O5-C6 101°; C4-O5-C6-F7 64°; N2-C3-C10-C11 -129°	0.024
3	O1-N2-C3-C4 13°; N2-C3-C4-O5 170°; C3-C4-O5-C6 176°; C4-O5-C6-F7 58°; N2-C3-C10-C11 -123°	0.047

O=N[C@H](COc1ccccc1)Oc1ccccc1

conformer	shape	energy above the lowest (eV)
1	O1-N2-C3-C4 121°; N2-C3-C4-O5 163°; C3-C4-O5-C6 176°; C4-O5-C6-C7 -176°; N2-C3-O12-C13 -82°	0.000
2	O1-N2-C3-C4 -106°; N2-C3-C4-O5 68°; C3-C4-O5-C6 180°; C4-O5-C6-C7 -1°; N2-C3-O12-C13 -77°	0.018
3	O1-N2-C3-C4 118°; N2-C3-C4-O5 158°; C3-C4-O5-C6 -76°; C4-O5-C6-C7 175°; N2-C3-O12-C13 -80°	0.022
4	O1-N2-C3-C4 119°; N2-C3-C4-O5 70°; C3-C4-O5-C6 -179°; C4-O5-C6-C7 -1°; N2-C3-O12-C13 -80°	0.036

O=N[C@H](COc1ccccc1)c1ccncc1

conformer	shape	energy above the lowest (eV)
1	O1-N2-C3-C4 -125°; N2-C3-C4-O5 66°; C3-C4-O5-C6 -178°; C4-O5-C6-C7 179°; N2-C3-C12-C13 -127°	0.000
2	O1-N2-C3-C4 -115°; N2-C3-C4-O5 67°; C3-C4-O5-C6 79°; C4-O5-C6-C7 3°; N2-C3-C12-C13 -131°	0.031
3	O1-N2-C3-C4 -115°; N2-C3-C4-O5 177°; C3-C4-O5-C6 179°; C4-O5-C6-C7 180°; N2-C3-C12-C13 -131°	0.054
4	O1-N2-C3-C4 13°; N2-C3-C4-O5 172°; C3-C4-O5-C6 177°; C4-O5-C6-C7 -176°; N2-C3-C12-C13 59°	0.058

O=N[C@H](C[N+](=O)[O-])C1CC1

conformer	shape	energy above the lowest (eV)
1	O1-N2-C3-C4 5°; N2-C3-C4-N5 174°; C3-C4-N5-O6 -64°; N2-C3-C8-C9 -78°	0.000
2	O1-N2-C3-C4 2°; N2-C3-C4-N5 66°; C3-C4-N5-O6 -158°; N2-C3-C8-C9 -147°	0.008
3	O1-N2-C3-C4 -137°; N2-C3-C4-N5 -177°; C3-C4-N5-O6 -66°; N2-C3-C8-C9 -82°	0.022
4	O1-N2-C3-C4 -146°; N2-C3-C4-N5 69°; C3-C4-N5-O6 -180°; N2-C3-C8-C9 -83°	0.023
5	O1-N2-C3-C4 9°; N2-C3-C4-N5 157°; C3-C4-N5-O6 -52°; N2-C3-C8-C9 73°	0.083

18
O=N[C@H](C[N+](=O)[O-])C1CC1 conformer 1, 0.000 eV
O -2.89 0.79 -0.47
N -1.82 1.32 -0.25
C -0.64 0.42 -0.43
C -1.05 -0.94 -0.97
N 0.19 -1.72 -1.26
O 0.94 -1.27 -2.12
O 0.40 -2.73 -0.60
C 0.06 0.34 0.89
C 0.95 1.48 1.32
C 1.56 0.17 0.92
H -0.01 0.93 -1.15
H -1.63 -1.52 -0.26
H -1.58 -0.86 -1.92
H -0.50 -0.16 1.67
H 1.04 2.31 0.63
H 0.95 1.75 2.36
H 2.07 0.12 -0.04
H 1.97 -0.46 1.69

18
O=N[C@H](C[N+](=O)[O-])C1CC1 conformer 2, 0.008 eV
O 1.35 0.77 -2.21
N 0.22 0.54 -1.86
C 0.06 0.35 -0.38
C 1.34 0.56 0.39
N 1.84 1.97 0.33
O 3.03 2.13 0.55
O 1.03 2.85 0.11
C -0.50 -1.02 -0.16
C -1.42 -1.25 1.01
C -1.96 -1.26 -0.39
H -0.68 1.10 -0.09
H 2.15 -0.06 0.02
H 1.18 0.35 1.45
H 0.17 -1.83 -0.41
H -1.66 -0.39 1.63
H -1.35 -2.18 1.54
H -2.25 -2.21 -0.82
H -2.55 -0.42 -0.72

18
O=N[C@H](C[N+](=O)[O-])C1CC1 conformer 3, 0.022 eV
O -1.40 -2.44 1.01
N -1.35 -1.26 1.27
C -0.18 -0.58 0.64
C 0.40 0.33 1.71
N 1.54 1.10 1.13
O 2.52 0.45 0.80
O 1.41 2.30 1.00
C -0.71 0.19 -0.54
C -0.92 -0.55 -1.83
C 0.21 0.43 -1.71
H 0.54 -1.33 0.33
H -0.33 1.06 2.06
H 0.80 -0.24 2.55
H -1.41 0.97 -0.30
H -0.67 -1.60 -1.84
H -1.77 -0.27 -2.43
H 1.21 0.04 -1.64
H 0.12 1.38 -2.21

18
O=N[C@H](C[N+](=O)[O-])C1CC1 conformer 4, 0.023 eV
O -2.49 0.90 0.30
N -1.89 -0.14 0.34
C -0.49 -0.02 -0.18
C -0.13 -1.32 -0.87
N -0.89 -1.54 -2.14
O -0.64 -2.57 -2.74
O -1.69 -0.69 -2.49
C 0.40 0.19 1.01
C 0.54 1.58 1.56
C 1.69 0.94 0.82
H -0.44 0.83 -0.86
H 0.92 -1.34 -1.15
H -0.35 -2.18 -0.24
H 0.41 -0.62 1.73
H -0.01 2.36 1.06
H 0.63 1.69 2.63
H 2.54 0.63 1.39
H 1.90 1.31 -0.17

O=N[C@H](C[N+](=O)[O-])[C@@H]1CO1

conformer	shape	energy above the lowest (eV)
1	O1-N2-C3-C4 -149°; N2-C3-C4-N5 69°; C3-C4-N5-O6 178°; N2-C3-C8-C9 -100°	0.000
2	O1-N2-C3-C4 5°; N2-C3-C4-N5 170°; C3-C4-N5-O6 -67°; N2-C3-C8-C9 -83°	0.049
3	O1-N2-C3-C4 -122°; N2-C3-C4-N5 78°; C3-C4-N5-O6 71°; N2-C3-C8-C9 171°	0.077
4	O1-N2-C3-C4 -124°; N2-C3-C4-N5 -50°; C3-C4-N5-O6 -67°; N2-C3-C8-C9 -99°	0.085
5	O1-N2-C3-C4 -114°; N2-C3-C4-N5 73°; C3-C4-N5-O6 -110°; N2-C3-C8-C9 26°	0.091

16
O=N[C@H](C[N+](=O)[O-])[C@@H]1CO1 conformer 1, 0.000 eV
O 2.38 -0.05 -0.94
N 1.29 -0.54 -1.08
C 0.32 -0.09 -0.03
C -0.66 -1.20 0.25
N -0.02 -2.37 0.94
O -0.76 -3.29 1.24
O 1.18 -2.32 1.15
C -0.42 1.09 -0.61
C -0.04 2.45 -0.25
O -1.19 1.82 0.33
H 0.86 0.21 0.87
H -1.08 -1.61 -0.67
H -1.47 -0.87 0.89
H -0.91 0.91 -1.57
H -0.26 3.26 -0.94
H 0.79 2.60 0.43

16
O=N[C@H](C[N+](=O)[O-])[C@@H]1CO1 conformer 2, 0.049 eV
O 2.38 -0.46 1.40
N 1.19 -0.56 1.60
C 0.35 -0.42 0.37
C 1.18 -0.30 -0.89
N 0.27 -0.39 -2.07
O -0.27 -1.48 -2.25
O 0.11 0.60 -2.75
C -0.56 0.75 0.61
C -1.80 0.58 1.37
O -1.82 0.69 -0.06
H -0.26 -1.33 0.34
H 1.69 0.66 -0.96
H 1.89 -1.11 -0.98
H -0.09 1.73 0.59
H -2.05 -0.40 1.76
H -2.22 1.43 1.89

16
O=N[C@H](C[N+](=O)[O-])[C@@H]1CO1 conformer 3, 0.077 eV
O -0.91 -2.63 -0.66
N -0.02 -1.83 -0.80
C -0.21 -0.59 0.02
C -0.21 0.58 -0.94
N -1.53 0.66 -1.63
O -2.48 1.01 -0.95
O -1.57 0.34 -2.81
C 0.95 -0.52 0.99
C 1.19 0.67 1.81
O 2.00 0.38 0.67
H -1.16 -0.67 0.56
H -0.09 1.53 -0.41
H 0.55 0.46 -1.70
H 1.28 -1.48 1.37
H 1.68 0.55 2.76
H 0.54 1.53 1.71

16
O=N[C@H](C[N+](=O)[O-])[C@@H]1CO1 conformer 4, 0.085 eV
O -2.26 -0.34 1.44
N -1.11 -0.63 1.25
C -0.58 -0.08 -0.04
C -0.04 -1.23 -0.87
N 0.91 -2.09 -0.09
O 1.97 -1.59 0.24
O 0.55 -3.23 0.16
C 0.45 0.97 0.28
C 0.07 2.38 0.25
O 0.79 1.78 -0.84
H -1.41 0.38 -0.59
H 0.53 -0.84 -1.72
H -0.83 -1.89 -1.21
H 1.29 0.66 0.89
H 0.64 3.09 0.83
H -0.96 2.65 0.03

O=N[C@H](C[N+](=O)[O-])c1ccc(F)cc1

conformer	shape	energy above the lowest (eV)
1	O1-N2-C3-C4 7°; N2-C3-C4-N5 64°; C3-C4-N5-O6 -161°; N2-C3-C8-C9 60°	0.000
2	O1-N2-C3-C4 6°; N2-C3-C4-N5 176°; C3-C4-N5-O6 -57°; N2-C3-C8-C9 56°	0.011
3	O1-N2-C3-C4 -121°; N2-C3-C4-N5 -177°; C3-C4-N5-O6 -55°; N2-C3-C8-C9 -127°	0.050
4	O1-N2-C3-C4 -32°; N2-C3-C4-N5 -78°; C3-C4-N5-O6 -133°; N2-C3-C8-C9 -146°	0.088